Electron affinities of radicals (calculated, gas phase, 298.15 K, from a machine-learned potential, ±0.02 eV)

| radical | anion | electron affinity (eV) |
| --- | --- | --- |
| CCC([O])(CC1CC1)OC | CCC([O-])(CC1CC1)OC | 2.459 |
| C[N]S(=O)(=O)c1cccc(F)c1 | C[N-]S(=O)(=O)c1cccc(F)c1 | 3.203 |
| [NH]C(=O)c1ccnc(C=O)n1 | [NH-]C(=O)c1ccnc(C=O)n1 | 3.538 |
| [O]B(O)C(CC=O)Cc1ccc(C(F)(F)F)cc1 | O=CCC(Cc1ccc(C(F)(F)F)cc1)B([O-])O | 3.694 |